**Calculated reaction energies (isolated molecules, 298.15 K, machine-learned potential, ±0.7 kcal/mol)**

reaction: type | reaction enthalpy (kcal/mol) | Gibbs energy of reaction (kcal/mol)
OCC(O)COC(F)(F)F + ClCl (chlorine) ⇌ OCC(O)C(Cl)OC(F)(F)F + Cl (hydrogen chloride): chlorination of a saturated carbon | -28.1 | -26.7
OCC(O)COC(F)(F)F + C (methane) ⇌ CCOC(F)(F)F + OCCO (ethylene glycol): exchange of groups with methane | 5.5 | 2.9